# Calculated effects of one substituent (gas phase, 298.15 K, from a machine-learned potential, ±3 kJ/mol)

## Bond dissociation enthalpy

| substituent | molecule | product | bond dissociation enthalpy (kJ/mol) |
| --- | --- | --- | --- |
| 2-thienyl | O=C(COC(F)(F)F)NCc1cccs1 | O=C(COC(F)(F)F)[N]Cc1cccs1 + [H] | 466 |
| H | CNC(=O)COC(F)(F)F | C[N]C(=O)COC(F)(F)F + [H] | 464 |
| acetyl | CC(=O)CNC(=O)COC(F)(F)F | CC(=O)C[N]C(=O)COC(F)(F)F + [H] | 474 |
| phenoxy | O=C(COC(F)(F)F)NCOc1ccccc1 | O=C(COC(F)(F)F)[N]COc1ccccc1 + [H] | 469 |
| aminomethyl | NCCNC(=O)COC(F)(F)F | NCC[N]C(=O)COC(F)(F)F + [H] | 469 |
| 4-methylphenyl | Cc1ccc(CNC(=O)COC(F)(F)F)cc1 | Cc1ccc(C[N]C(=O)COC(F)(F)F)cc1 + [H] | 462 |

## Deprotonation enthalpy

| substituent | molecule | product | deprotonation enthalpy (kJ/mol) |
| --- | --- | --- | --- |
| 4-fluorophenyl | NC(=O)CNC(=O)C(N)c1ccc(F)cc1 | NC(=O)C[N-]C(=O)C(N)c1ccc(F)cc1 | 1416 |
| fluoro | NC(=O)CNC(=O)C(N)F | NC(=O)C[N-]C(=O)C(N)F | 1423 |
| H | NCC(=O)NCC(N)=O | NCC(=O)[N-]CC(N)=O | 1447 |
| cyano | N#CC(N)C(=O)NCC(N)=O | N#CC(N)C(=O)[N-]CC(N)=O | 1394 |
| acetamido | CC(=O)NC(N)C(=O)NCC(N)=O | CC(=O)NC(N)C(=O)[N-]CC(N)=O | 1418 |
| bromo | NC(=O)CNC(=O)C(N)Br | NC(=O)C[N-]C(=O)C(N)Br | 1407 |
| isopropyl | CC(C)C(N)C(=O)NCC(N)=O | CC(C)C(N)C(=O)[N-]CC(N)=O | 1441 |
| acetyl | CC(=O)C(N)C(=O)NCC(N)=O | CC(=O)C(N)C(=O)[N-]CC(N)=O | 1420 |
| methyl | CC(N)C(=O)NCC(N)=O | CC(N)C(=O)[N-]CC(N)=O | 1447 |
| methylthio | CSC(N)C(=O)NCC(N)=O | CSC(N)C(=O)[N-]CC(N)=O | 1427 |
| mercapto | NC(=O)CNC(=O)C(N)S | NC(=O)C[N-]C(=O)C(N)S | 1425 |
| phenoxy | NC(=O)CNC(=O)C(N)Oc1ccccc1 | NC(=O)C[N-]C(=O)C(N)Oc1ccccc1 | 1421 |
| carbamoyl | NC(=O)CNC(=O)C(N)C(N)=O | NC(=O)C[N-]C(=O)C(N)C(N)=O | 1410 |
| hydroxy | NC(=O)CNC(=O)C(N)O | NC(=O)C[N-]C(=O)C(N)O | 1427 |
| 2-oxopropyl | CC(=O)CC(N)C(=O)NCC(N)=O | CC(=O)CC(N)C(=O)[N-]CC(N)=O | 1433 |
| hydroxymethyl | NC(=O)CNC(=O)C(N)CO | NC(=O)C[N-]C(=O)C(N)CO | 1427 |
| methylsulfonyl | CS(=O)(=O)C(N)C(=O)NCC(N)=O | CS(=O)(=O)C(N)C(=O)[N-]CC(N)=O | 1396 |
| dimethylamino | CN(C)C(N)C(=O)NCC(N)=O | CN(C)C(N)C(=O)[N-]CC(N)=O | 1452 |
| amino | NC(=O)CNC(=O)C(N)N | NC(=O)C[N-]C(=O)C(N)N | 1434 |
| methoxycarbonyl | COC(=O)C(N)C(=O)NCC(N)=O | COC(=O)C(N)C(=O)[N-]CC(N)=O | 1426 |
| acetoxy | CC(=O)OC(N)C(=O)NCC(N)=O | CC(=O)OC(N)C(=O)[N-]CC(N)=O | 1439 |
| phenyl | NC(=O)CNC(=O)C(N)c1ccccc1 | NC(=O)C[N-]C(=O)C(N)c1ccccc1 | 1438 |
| ethyl | CCC(N)C(=O)NCC(N)=O | CCC(N)C(=O)[N-]CC(N)=O | 1447 |
| ethynyl | C#CC(N)C(=O)NCC(N)=O | C#CC(N)C(=O)[N-]CC(N)=O | 1427 |
| vinyl | C=CC(N)C(=O)NCC(N)=O | C=CC(N)C(=O)[N-]CC(N)=O | 1437 |
| cyclopropyl | NC(=O)CNC(=O)C(N)C1CC1 | NC(=O)C[N-]C(=O)C(N)C1CC1 | 1455 |
| tert-butyl | CC(C)(C)C(N)C(=O)NCC(N)=O | CC(C)(C)C(N)C(=O)[N-]CC(N)=O | 1439 |
| methoxy | COC(N)C(=O)NCC(N)=O | COC(N)C(=O)[N-]CC(N)=O | 1439 |
| benzyl | NC(=O)CNC(=O)C(N)Cc1ccccc1 | NC(=O)C[N-]C(=O)C(N)Cc1ccccc1 | 1442 |
| formyl | NC(=O)CNC(=O)C(N)C=O | NC(=O)C[N-]C(=O)C(N)C=O | 1424 |
| chloro | NC(=O)CNC(=O)C(N)Cl | NC(=O)C[N-]C(=O)C(N)Cl | 1410 |
| chloromethyl | NC(=O)CNC(=O)C(N)CCl | NC(=O)C[N-]C(=O)C(N)CCl | 1429 |
| carboxy | NC(=O)CNC(=O)C(N)C(=O)O | NC(=O)C[N-]C(=O)C(N)C(=O)O | 1378 |
| aminomethyl | NCC(N)C(=O)NCC(N)=O | NCC(N)C(=O)[N-]CC(N)=O | 1439 |
| trifluoromethyl | NC(=O)CNC(=O)C(N)C(F)(F)F | NC(=O)C[N-]C(=O)C(N)C(F)(F)F | 1409 |
| nitro | NC(=O)CNC(=O)C(N)[N+](=O)[O-] | NC(=O)C[N-]C(=O)C(N)[N+](=O)[O-] | 1394 |

| substituent | molecule | product | deprotonation enthalpy (kJ/mol) |
| --- | --- | --- | --- |
| carbamoyl | CC(CCO)CC(N)=O | CC([CH-]C(N)=O)CCO | 1515 |
| cyano | CC(CC#N)CCO | CC([CH-]C#N)CCO | 1543 |
| formyl | CC(CC=O)CCO | CC([CH-]C=O)CCO | 1462 |
| acetyl | CC(=O)CC(C)CCO | CC(=O)[CH-]C(C)CCO | 1490 |
| carboxy | CC(CCO)CC(=O)O | CC([CH-]C(=O)O)CCO | 1502 |
| methylsulfonyl | CC(CCO)CS(C)(=O)=O | CC([CH-]S(C)(=O)=O)CCO | 1514 |
| methoxycarbonyl | COC(=O)CC(C)CCO | COC(=O)[CH-]C(C)CCO | 1505 |
| nitro | CC(CCO)C[N+](=O)[O-] | CC([CH-][N+](=O)[O-])CCO | 1437 |